# Reaction enthalpies from bond strengths, computed (gas phase, 298.15 K, bond dissociation enthalpies in kJ/mol, ±1.9 kJ/mol)

CC(C)CC1CN1 + hydrogen fluoride, F → FC1CN1 + isobutane, CC(C)C
Broken: C-C in CC(C)CC1CN1 402.8, F-H in hydrogen fluoride, F 570.3
Formed: C-F in FC1CN1 504.1, C-H in isobutane, CC(C)C 425.8
ΔH = 973.1 - 929.9 = 43.2 kJ/mol